**Bonds broken and formed (computed, isolated molecules, 298.15 K, bond dissociation enthalpies in kJ/mol, from a machine-learned potential, ±3 kJ/mol)**

CC(=O)CN(C)C(=O)Cc1ccccc1 + Br → BrCc1ccccc1 + CC(=O)CN(C)C=O; broken C-C in CC(=O)CN(C)C(=O)Cc1ccccc1 314.6, Br-H in Br 364.7; formed C-Br in BrCc1ccccc1 244.8, C-H in CC(=O)CN(C)C=O 398.5; ΔH 679.3 - 643.3 = 36.0 kJ/mol

CC(=O)c1cnc(Br)nc1 + S → CC(=O)S + Brc1ncccn1; broken C-C in CC(=O)c1cnc(Br)nc1 412.8, S-H in S 380.5; formed C-S in CC(=O)S 310.1, C-H in Brc1ncccn1 482.2; ΔH 793.3 - 792.3 = 1.0 kJ/mol

OCc1cc2cccc(C(F)(F)F)c2[nH]1 + [H][H] → FC(F)(F)c1cccc2cc[nH]c12 + CO; broken C-C in OCc1cc2cccc(C(F)(F)F)c2[nH]1 449.1, H-H in [H][H] 435.4; formed C-H in FC(F)(F)c1cccc2cc[nH]c12 497.6, C-H in CO 401.6; ΔH 884.5 - 899.2 = -14.7 kJ/mol